## Calculated enthalpies of isomers (isolated molecules, 298.15 K, ±2 kJ/mol)

### C8H13NO2Si

isomer: relative enthalpy (kJ/mol)
C[Si](C)(C)[C@@H]1COC(=O)[C@H]1C#N: 0
Nc1ccc(CC(O)(O)[SiH3])cc1: 106
N[C@@](O)([SiH3])COc1ccccc1: 161

### C18H25FN2O2

CC(=O)[C@@]12CCN[C@@]1(F)[C@@H](N)[C@@H]([C@@H](CO)c1ccccc1)CC2: 0
O=C(Oc1ccc(F)[nH]1)C1(/C=N/C2CCCCC2)CCCCC1: 47

### C10H11OPS

CP(C)c1ccc(-c2ccco2)s1: 0
CP(C)c1ccc(-c2cccs2)o1: 0